**Computed torsional profiles (isolated molecules, the rest relaxed at each angle, atoms numbered as in the SMILES, hydrogens last, ±0.1 kcal/mol)**

Fc1ccc(-c2cc(F)no2)cc1

C4-C5-C6-C7 angle (degrees): relative energy (kcal/mol)
- 0: 0.0
- 15: 0.1
- 30: 0.4
- 45: 1.1
- 60: 2.2
- 75: 3.2
- 90: 3.6
- 105: 3.2
- 120: 2.1
- 135: 1.1
- 150: 0.4
- 165: 0.1
- 180: 0.0
- 195: 0.1
- 210: 0.4
- 225: 1.1
- 240: 2.1
- 255: 3.2
- 270: 3.6
- 285: 3.2
- 300: 2.2
- 315: 1.1
- 330: 0.4
- 345: 0.1

Nc1ccc(-c2ccncn2)cc1

- 0: 0.1
- 15: 0.0
- 30: 0.3
- 45: 1.2
- 60: 2.8
- 75: 4.4
- 90: 5.2
- 105: 4.4
- 120: 2.7
- 135: 1.2
- 150: 0.3
- 165: 0.0
- 180: 0.1
- 195: 0.0
- 210: 0.3
- 225: 1.2
- 240: 2.7
- 255: 4.4
- 270: 5.2
- 285: 4.4
- 300: 2.8
- 315: 1.2
- 330: 0.3
- 345: 0.0

O=C(S)CBr

O1-C2-C4-Br5 angle (degrees): relative energy (kcal/mol)
- 0: 1.0
- 15: 1.0
- 30: 1.1
- 45: 1.2
- 60: 1.1
- 75: 0.9
- 90: 0.6
- 105: 0.5
- 120: 0.4
- 135: 0.2
- 150: 0.1
- 165: 0.0
- 180: 0.0
- 195: 0.0
- 210: 0.1
- 225: 0.2
- 240: 0.4
- 255: 0.5
- 270: 0.6
- 285: 0.9
- 300: 1.1
- 315: 1.2
- 330: 1.1
- 345: 1.0

COc1ccc([C@@H]2CC=CC(=O)C2)cc1

C1-O2-C3-C4 angle (degrees): relative energy (kcal/mol)
- 0: 0.1
- 15: 0.4
- 30: 1.2
- 45: 2.1
- 60: 2.8
- 75: 3.0
- 90: 3.1
- 105: 3.0
- 120: 2.8
- 135: 2.2
- 150: 1.2
- 165: 0.3
- 180: 0.0
- 195: 0.3
- 210: 1.2
- 225: 2.3
- 240: 2.9
- 255: 3.1
- 270: 3.2
- 285: 3.1
- 300: 2.8
- 315: 2.2
- 330: 1.2
- 345: 0.4